## Bond dissociation enthalpy by substituent (computed, isolated molecules, 298.15 K, machine-learned potential, ±2 kJ/mol)

substituent,molecule,product,bond dissociation enthalpy (kJ/mol)
acetoxy,CC(=O)Oc1ccccc1C=O,CC(=O)Oc1ccc[c]c1C=O + [H],474.6
aminomethyl,NCc1ccccc1C=O,NCc1ccc[c]c1C=O + [H],472.7
methylsulfonyl,CS(=O)(=O)c1ccccc1C=O,CS(=O)(=O)c1ccc[c]c1C=O + [H],479.5
methyl,Cc1ccccc1C=O,Cc1ccc[c]c1C=O + [H],473.1
methylthio,CSc1ccccc1C=O,CSc1ccc[c]c1C=O + [H],478.1
ethynyl,C#Cc1ccccc1C=O,C#Cc1ccc[c]c1C=O + [H],481.5
vinyl,C=Cc1ccccc1C=O,C=Cc1ccc[c]c1C=O + [H],473.4
amino,Nc1ccccc1C=O,Nc1ccc[c]c1C=O + [H],472.8
cyano,N#Cc1ccccc1C=O,N#Cc1ccc[c]c1C=O + [H],483.6
carboxy,O=Cc1ccccc1C(=O)O,O=Cc1[c]cccc1C(=O)O + [H],477.8
mercapto,O=Cc1ccccc1S,O=Cc1[c]cccc1S + [H],472.9
carbamoyl,NC(=O)c1ccccc1C=O,NC(=O)c1ccc[c]c1C=O + [H],471.2
H,O=Cc1ccccc1,O=Cc1[c]cccc1 + [H],474.3
formyl,O=Cc1ccccc1C=O,O=Cc1[c]cccc1C=O + [H],474.4
fluoro,O=Cc1ccccc1F,O=Cc1[c]cccc1F + [H],481.9
acetyl,CC(=O)c1ccccc1C=O,CC(=O)c1ccc[c]c1C=O + [H],477.0
dimethylamino,CN(C)c1ccccc1C=O,CN(C)c1ccc[c]c1C=O + [H],475.1
methoxycarbonyl,COC(=O)c1ccccc1C=O,COC(=O)c1ccc[c]c1C=O + [H],481.5
phenyl,O=Cc1ccccc1-c1ccccc1,O=Cc1[c]cccc1-c1ccccc1 + [H],479.8
acetamido,CC(=O)Nc1ccccc1C=O,CC(=O)Nc1ccc[c]c1C=O + [H],473.8